# Conformers of C=CC[C@@H](OC(C)=O)c1ccc(N)cc1, calculated (gas phase, atoms numbered as in the SMILES, hydrogens last, from a machine-learned potential, ±0.4 kJ/mol)

| conformer | shape | ΔE (kJ/mol) |
| --- | --- | --- |
| 1 | C1-C2-C3-C4 -116°; C2-C3-C4-O5 177°; C3-C4-O5-C6 -158°; C4-O5-C6-C7 -176°; C3-C4-C9-C10 117° | 0.00 |
| 2 | C1-C2-C3-C4 118°; C2-C3-C4-O5 62°; C3-C4-O5-C6 -155°; C4-O5-C6-C7 -175°; C3-C4-C9-C10 -57° | 0.71 |
| 3 | C1-C2-C3-C4 -113°; C2-C3-C4-O5 179°; C3-C4-O5-C6 -83°; C4-O5-C6-C7 -179°; C3-C4-C9-C10 -67° | 1.02 |
| 4 | C1-C2-C3-C4 -121°; C2-C3-C4-O5 64°; C3-C4-O5-C6 -154°; C4-O5-C6-C7 -176°; C3-C4-C9-C10 118° | 1.65 |
| 5 | C1-C2-C3-C4 116°; C2-C3-C4-O5 173°; C3-C4-O5-C6 -158°; C4-O5-C6-C7 -178°; C3-C4-C9-C10 116° | 1.82 |